# Proton affinities of N=C(N)CC(=O)O (computed, gas phase, 298.15 K, ±0.019 eV)

| ion formed | atom | proton affinity (eV) |
| --- | --- | --- |
| NC(=[NH2+])CC(=O)O | N | 10.045 |